**Tautomeric equilibria, calculated (isolated molecules, 298.15 K, machine-learned potential, ±0.4 kcal/mol)**

tautomer A,tautomer B,ΔH (A to B) (kcal/mol),ΔG (A to B) (kcal/mol),B at equilibrium (%)
CCC(C)COC(C)=O,C=C(O)OCC(C)CC,25.6,26.4,<1
CCC(C)C[N+](=O)[O-],CCC(C)C=[N+]([O-])O,11.7,11.7,<1
CCCC(C)C(=O)OC,CCCC(C)=C(O)OC,27.8,27.3,<1
CCCC(C)C(N)=O,CCCC(C)=C(N)O,24.5,24.4,<1
CCCC(C)C(N)=O,CCCC(C)C(=N)O,11.5,12.3,<1
CCCC(C)C=O,CCCC(C)=CO,7.3,7.2,<1
CCCC(C)[N+](=O)[O-],CCCC(C)=[N+]([O-])O,11.8,11.5,<1